## Bonds broken and formed, calculated (isolated molecules, 298.15 K, bond dissociation enthalpies in kcal/mol, ±0.4 kcal/mol)

CCCC(=S)OC + [H][H] → COC=S + CCC
Broken: C-C in CCCC(=S)OC 89.8, H-H in [H][H] 104.1
Formed: C-H in COC=S 96.4, C-H in CCC 101.4
ΔH = 193.9 - 197.8 = -3.9 kcal/mol